# Deprotonation enthalpies, computed (gas phase, 298.15 K, ±2 kJ/mol)

## C=CCOCOC(C)=O

ion formed	atom	deprotonation enthalpy (kJ/mol)
C=CCOCOC([CH2-])=O	C	1522.8

## O=C(O)c1cc(C(F)(F)F)[nH]n1

ion formed	atom	deprotonation enthalpy (kJ/mol)
O=C(O)c1cc(C(F)(F)F)[n-]n1	N	1338.9
O=C([O-])c1cc(C(F)(F)F)[nH]n1	O	1409.8